Calculated heats of reaction (isolated molecules, 298.15 K, ±3 kJ/mol):

reaction                                                                                       type                                             reaction enthalpy (kJ/mol)
C=C(C)C(CNC(C)=O)(OC)OC + chlorine, ClCl -> C=C(C)C(CNC(=O)CCl)(OC)OC + hydrogen chloride, Cl  chlorination of a saturated carbon               -117.9
C=C(C)C(CNC(C)=O)(OC)OC + water, O -> COC(CNC(C)=O)(OC)C(C)(C)O                                addition of water to the C=C bond                -50.7
C=C(C)C(CNC(C)=O)(OC)OC + hydrogen, [H][H] -> COC(CNC(C)=O)(OC)C(C)C                           hydrogenation of the C=C bond                    -116.6
C=C(C)C(CNC(C)=O)(OC)OC + methane, C -> C=C(C)C(OC)OC + CCNC(C)=O                              exchange of groups with methane                  26.8
NCc1cccc(NCS)c1 + nitric acid, O[N+](=O)[O-] -> NCc1ccc([N+](=O)[O-])c(NCS)c1 + water, O       nitration of the aromatic ring with nitric acid  -130.8
NCc1cccc(NCS)c1 + chlorine, ClCl -> NCc1cc(NCS)ccc1Cl + hydrogen chloride, Cl                  chlorination of the aromatic ring                -123.5
NCc1cccc(NCS)c1 + chlorine, ClCl -> NC(Cl)c1cccc(NCS)c1 + hydrogen chloride, Cl                chlorination of a saturated carbon               -135.3
NCc1cccc(NCS)c1 + nitric acid, O[N+](=O)[O-] -> NCc1cc(NCS)ccc1[N+](=O)[O-] + water, O         nitration of the aromatic ring with nitric acid  -120.5